## Tautomeric equilibria (computed, isolated molecules, 298.15 K, from a machine-learned potential, ±1.5 kJ/mol)

tautomer A: tautomer B; ΔH (A to B) (kJ/mol); ΔG (A to B) (kJ/mol); B at equilibrium (%)
CSC=C(O)NCS: CSCC(=O)NCS; -83; -83; >99
CSCC(O)=NCS: CSCC(=O)NCS; -62; -62; >99
COC(O)=C(O)C#N: COC(=O)C(O)C#N; -84; -84; >99
COC(O)C(=O)C#N: COC(=O)C(O)C#N; -76; -75; >99